Relaxed molecules: calculated positions (bohr); atoms in the order of the SMILES, hydrogens last

C1: at (-3.041, 2.773, 1.626)
S2: at (-2.375, -0.570, 1.660)
C3: at (-0.120, -0.686, -0.797)
N4: at (2.523, 0.147, -0.338)
C5: at (1.978, -2.521, -0.585)
O6: at (2.989, -3.731, -2.665)
H7: at (-4.402, 3.126, 3.124)
H8: at (-1.337, 3.863, 1.988)
H9: at (-3.862, 3.329, -0.173)
H10: at (-0.799, -0.214, -2.668)
H11: at (2.753, 0.623, 1.503)
H12: at (2.049, -3.703, 1.079)
H13: at (3.648, -2.436, -3.753)

Bonds of each atom but hydrogen, with their lengths:
C1: S2 3.409, H7 2.054, H8 2.055, H9 2.054
S2: C1 3.409, C3 3.337
C3: S2 3.337, N4 2.809, C5 2.795, H10 2.046
N4: C3 2.809, C5 2.734, H11 1.915
C5: C3 2.795, N4 2.734, O6 2.610, H12 2.042
O6: C5 2.610, H13 1.815

SMILES: CS[C@H]1N[C@@H]1O


O1: at (-6.116, 0.421, -1.265)
B2: at (-3.661, 1.157, -1.423)
O3: at (-3.120, 3.655, -1.725)
C4: at (-1.519, -0.937, -1.139)
C5: at (-1.213, -1.420, 1.641)
C6: at (0.864, -0.836, 2.949)
C7: at (3.205, 0.212, 1.762)
S8: at (5.957, -1.748, 2.554)
C9: at (2.986, 0.495, -1.043)
C10: at (0.904, -0.110, -2.337)
H11: at (-7.254, 1.831, -1.349)
H12: at (-1.331, 3.957, -1.790)
H13: at (-2.224, -2.653, -2.053)
H14: at (-2.822, -2.217, 2.622)
H15: at (0.943, -1.193, 4.960)
H16: at (3.711, 2.017, 2.632)
H17: at (5.098, -3.834, 1.409)
H18: at (4.663, 1.128, -2.027)
H19: at (0.928, 0.070, -4.377)

Bonds of each atom but hydrogen, with their lengths:
O1: B2 2.568, H11 1.814
B2: O1 2.568, O3 2.574, C4 3.009
O3: B2 2.574, H12 1.815
C4: B2 3.009, C5 2.838, C10 2.827, H13 2.068
C5: C4 2.838, C6 2.523, H14 2.046
C6: C5 2.523, C7 2.826, H15 2.044
C7: C6 2.826, S8 3.470, C9 2.828, H16 2.067
S8: C7 3.470, H17 2.530
C9: C7 2.828, C10 2.525, H18 2.045
C10: C4 2.827, C9 2.525, H19 2.048

Double bonds: C5=C6, C9=C10

SMILES: OB(O)[C@@H]1C=C[C@@H](S)C=C1